Bond dissociation enthalpies, calculated (isolated molecules, 298.15 K, ±0.02 eV)

**c1nc2c([nH]1)C1CCCCC1CC2**

| bond | radicals formed | bond dissociation enthalpy (eV) |
| --- | --- | --- |
| C-H | c1nc2c([nH]1)[C]1CCCCC1CC2 + hydrogen atom ([H]) | 3.683 |
| C-H | [CH]1CC2CCCCC2c2[nH]cnc21 + hydrogen atom ([H]) | 3.838 |
| N-H | C1=NC2=C([N]1)C1CCCCC1CC2 + hydrogen atom ([H]) | 3.888 |
| C-H | c1nc2c([nH]1)C1CCCC[C]1CC2 + hydrogen atom ([H]) | 4.225 |
| C-H | [CH]1CCC2c3[nH]cnc3CCC2C1 + hydrogen atom ([H]) | 4.289 |
| C-H | [CH]1CCC2CCc3nc[nH]c3C2C1 + hydrogen atom ([H]) | 4.292 |
| C-H | [CH]1CCCC2CCc3nc[nH]c3C12 + hydrogen atom ([H]) | 4.311 |
| C-H | [CH]1CCCC2c3[nH]cnc3CCC12 + hydrogen atom ([H]) | 4.315 |
| C-H | [CH]1Cc2nc[nH]c2C2CCCCC12 + hydrogen atom ([H]) | 4.316 |
| C-H | [c]1nc2c([nH]1)C1CCCCC1CC2 + hydrogen atom ([H]) | 5.037 |

**c1nc2c([nH]1)CCN2**

| bond | radicals formed | bond dissociation enthalpy (eV) |
| --- | --- | --- |
| N-H | C1=NC2=C(CCN2)[N]1 + hydrogen atom ([H]) | 3.285 |
| N-H | c1nc2c([nH]1)CC[N]2 + hydrogen atom ([H]) | 3.475 |
| C-H | [CH]1CNc2nc[nH]c21 + hydrogen atom ([H]) | 3.531 |
| C-H | [CH]1Cc2[nH]cnc2N1 + hydrogen atom ([H]) | 3.946 |
| C-H | [c]1nc2c([nH]1)CCN2 + hydrogen atom ([H]) | 5.046 |

**c1nc2c([nH]1)CNCC2**

| bond | radicals formed | bond dissociation enthalpy (eV) |
| --- | --- | --- |
| C-H | [CH]1NCCc2nc[nH]c21 + hydrogen atom ([H]) | 3.509 |
| C-H | [CH]1CNCc2[nH]cnc21 + hydrogen atom ([H]) | 3.871 |
| N-H | C1=NC2=C(CNCC2)[N]1 + hydrogen atom ([H]) | 3.897 |
| C-H | [CH]1Cc2nc[nH]c2CN1 + hydrogen atom ([H]) | 4.042 |
| N-H | c1nc2c([nH]1)C[N]CC2 + hydrogen atom ([H]) | 4.150 |
| C-H | [c]1nc2c([nH]1)CNCC2 + hydrogen atom ([H]) | 5.043 |

**c1nc2c([nH]1)NC2**

| bond | radicals formed | bond dissociation enthalpy (eV) |
| --- | --- | --- |
| N-H | C1=NC2=C([N]1)NC2 + hydrogen atom ([H]) | 3.503 |
| N-H | c1nc2c([nH]1)[N]C2 + hydrogen atom ([H]) | 3.530 |
| C-H | [CH]1Nc2[nH]cnc21 + hydrogen atom ([H]) | 4.099 |
| C-H | [c]1nc2c([nH]1)NC2 + hydrogen atom ([H]) | 4.987 |